Acidities of C#CCCC(=O)CO (calculated, gas phase, 298.15 K, ±0.02 eV)

ion formed,atom,deprotonation enthalpy (eV)
C#CC[CH-]C(=O)CO,C,15.321
C#CCCC(=O)[CH-]O,C,15.458
C#CCCC(=O)C[O-],O,15.812
[C-]#CCCC(=O)CO,C,15.822